Deprotonation enthalpy by substituent (computed, isolated molecules, 298.15 K, ±1.8 kJ/mol):

substituent: molecule, product, deprotonation enthalpy (kJ/mol)
nitro: O=[N+]([O-])C1C=CC1, O=[N+]([O-])[C-]1C=CC1, 1477
formyl: O=CC1C=CC1, O=C[C-]1C=CC1, 1504
acetyl: CC(=O)C1C=CC1, CC(=O)[C-]1C=CC1, 1512
methylsulfonyl: CS(=O)(=O)C1C=CC1, CS(=O)(=O)[C-]1C=CC1, 1521
carboxy: O=C(O)C1C=CC1, O=C(O)[C-]1C=CC1, 1523
methoxycarbonyl: COC(=O)C1C=CC1, COC(=O)[C-]1C=CC1, 1534
cyano: N#CC1C=CC1, N#C[C-]1C=CC1, 1536
carbamoyl: NC(=O)C1C=CC1, NC(=O)[C-]1C=CC1, 1547